# Computed geometry (gas phase, Å, at the energy minimum)

36
C10H16N6O4
N 0.3221 0.9919 1.3806
H 0.3052 2.6133 0.0767
C 0.5882 -0.4364 1.3953
O -2.2856 -3.1539 0.6972
N -0.4899 -0.5221 -5.1100
N 0.4616 3.0288 2.7121
N -2.2974 -0.2108 -3.8405
C -0.5472 0.8858 -0.8877
H -1.4275 -0.9995 0.9301
H 0.5201 -0.7913 2.4246
N -0.9571 -3.6080 0.6480
O 2.9166 2.9331 1.4893
C 0.4654 1.5371 0.0372
H 4.1351 1.0823 2.0128
H -2.7728 -3.9750 0.7943
C -1.3671 -0.8454 -3.1940
H -1.3218 -2.3832 -1.7612
O 3.2462 0.8840 2.3364
C 1.0269 1.7414 2.4259
H -1.5559 1.1316 -0.5461
H 0.7907 3.7213 2.0532
H -0.4314 1.2948 -1.8932
C -0.4299 -1.1730 0.5259
H 1.4804 1.3713 -0.3590
O -1.7711 0.0109 -5.0739
H 0.6032 -0.8666 -1.3320
C -1.4471 -1.3002 -1.7844
H -2.4425 -1.0761 -1.4029
H 0.9940 1.1138 3.3165
C -0.3817 -0.6308 -0.9116
C 2.4883 1.9589 2.0496
N -0.2477 -1.0318 -3.9901
C -0.1301 -2.6392 0.5618
H 0.9038 -2.9639 0.5082
H 1.6024 -0.6717 1.0344
H -0.5466 2.9785 2.6765

Structure: N[C@H](C(=O)O)N1CC[C@H](Cc2nnon2)[C@@H](/C=N\O)C1